# Calculated heats of reaction (gas phase, 298.15 K, from a machine-learned potential, ±2 kJ/mol)

reaction: type | ΔH (kJ/mol)
- CC(C)(C)C1CN1 + chlorine, ClCl = CC(C)(C)C1NC1Cl + hydrogen chloride, Cl: chlorination of a saturated carbon | -128
- CN(C)CN(C)C=Cc1ccc(N)cc1 + hydrogen bromide, Br = CN(C)CN(C)CC(Br)c1ccc(N)cc1: addition of hydrogen bromide to the C=C bond | -38
- methylthiocyclopentane, CSC1CCCC1 + chlorine, ClCl = CSC1CCC(Cl)C1 + hydrogen chloride, Cl: chlorination of a saturated carbon | -135